Relaxed molecules: calculated positions (Å); atoms in the order of the SMILES, hydrogens last

atom  x (Å)   y (Å)   z (Å)
C1    -1.879  1.958   -0.110
C2    -0.999  2.172   0.865
C3    -0.129  1.107   1.448
O4    -0.338  -0.119  0.830
C5    0.826   -0.974  0.829
C6    0.487   -2.239  0.116
C7    0.625   -2.435  -1.205
C8    1.059   -1.445  -2.181
C9    0.882   -0.081  -2.197
C10   1.449   0.538   -3.340
C11   2.044   -0.359  -4.183
S12   1.913   -1.958  -3.591
S13   -0.426  1.037   3.283
C14   -2.053  0.292   3.191
O15   0.486   -0.007  3.818
H16   -2.486  2.765   -0.493
H17   -2.003  0.975   -0.542
H18   -0.880  3.159   1.297
H19   0.927   1.402   1.403
H20   1.118   -1.172  1.857
H21   1.636   -0.453  0.312
H22   0.125   -3.062  0.717
H23   0.407   -3.422  -1.596
H24   0.324   0.442   -1.436
H25   1.407   1.598   -3.535
H26   2.548   -0.165  -5.113
H27   -2.340  0.077   4.216
H28   -2.750  0.993   2.737
H29   -1.979  -0.622  2.606

Bonds of each atom but hydrogen, with their lengths:
C1: C2 1.331, H16 1.080, H17 1.081
C2: C1 1.331, C3 1.494, H18 1.084
C3: C2 1.494, O4 1.389, S13 1.860, H19 1.097
O4: C3 1.389, C5 1.444
C5: O4 1.444, C6 1.491, H20 1.087, H21 1.093
C6: C5 1.491, C7 1.343, H22 1.081
C7: C6 1.343, C8 1.456, H23 1.084
C8: C7 1.456, C9 1.376, S12 1.726
C9: C8 1.376, C10 1.418, H24 1.079
C10: C9 1.418, C11 1.367, H25 1.079
C11: C10 1.367, S12 1.710, H26 1.075
S12: C8 1.726, C11 1.710
S13: C3 1.860, C14 1.792, O15 1.486
C14: S13 1.792, H27 1.086, H28 1.088, H29 1.088
O15: S13 1.486

Double bonds: C1=C2, C6=C7, S13=O15
Aromatic bonds: C8:C9, C8:S12, C9:C10, C10:C11, C11:S12

SMILES: C=C[C@H](OC/C=C\c1cccs1)[S@@](C)=O

atom  x (Å)   y (Å)   z (Å)
C1    1.575   0.738   -2.382
C2    0.383   0.736   -2.217
C3    -1.061  0.698   -2.001
C4    -1.447  -0.226  -0.860
O5    -2.299  -1.072  -0.957
N6    -0.791  0.063   0.355
C7    -0.061  -0.842  0.890
B8    0.615   -0.496  2.277
O9    1.379   -1.437  2.880
O10   0.419   0.723   2.828
H11   2.626   0.748   -2.536
H12   -1.420  1.699   -1.754
H13   -1.581  0.355   -2.892
H14   0.075   -1.805  0.393
H15   1.738   -1.137  3.717
H16   -0.146  1.257   2.260

Bonds of each atom but hydrogen, with their lengths:
C1: C2 1.203, H11 1.062
C2: C1 1.203, C3 1.461
C3: C2 1.461, C4 1.518, H12 1.092, H13 1.087
C4: C3 1.518, O5 1.205, N6 1.411
O5: C4 1.205
N6: C4 1.411, C7 1.280
C7: N6 1.280, B8 1.581, H14 1.092
B8: C7 1.581, O9 1.354, O10 1.352
O9: B8 1.354, H15 0.959
O10: B8 1.352, H16 0.963

Double bonds: C4=O5, N6=C7
Triple bond: C1#C2

SMILES: C#CCC(=O)/N=C/B(O)O

atom  x (Å)   y (Å)   z (Å)
C1    0.432   -5.017  1.898
O2    0.611   -3.712  2.410
C3    0.494   -2.684  1.529
C4    0.197   -2.834  0.178
C5    0.106   -1.705  -0.634
C6    0.302   -0.424  -0.129
C7    0.205   0.765   -1.002
C8    0.693   0.736   -2.308
C9    0.592   1.865   -3.115
C10   0.015   3.029   -2.634
C11   -0.476  3.073   -1.326
S12   -1.198  4.592   -0.811
C13   -1.664  4.255   0.888
C14   -0.382  1.942   -0.521
C15   0.599   -0.297  1.235
C16   0.695   -1.406  2.054
H17   1.164   -5.240  1.119
H18   -0.575  -5.151  1.498
H19   0.580   -5.691  2.736
H20   0.027   -3.810  -0.252
H21   -0.146  -1.833  -1.679
H22   1.174   -0.157  -2.681
H23   0.980   1.839   -4.124
H24   -0.056  3.905   -3.266
H25   -2.405  3.460   0.948
H26   -0.795  4.008   1.494
H27   -2.105  5.177   1.260
H28   -0.780  1.947   0.483
H29   0.781   0.684   1.651
H30   0.936   -1.310  3.103

Bonds of each atom but hydrogen, with their lengths:
C1: O2 1.413, H17 1.092, H18 1.092, H19 1.086
O2: C1 1.413, C3 1.359
C3: O2 1.359, C4 1.391, C16 1.396
C4: C3 1.391, C5 1.394, H20 1.080
C5: C4 1.394, C6 1.391, H21 1.083
C6: C5 1.391, C7 1.478, C15 1.402
C7: C6 1.478, C8 1.394, C14 1.400
C8: C7 1.394, C9 1.391, H22 1.081
C9: C8 1.391, C10 1.385, H23 1.081
C10: C9 1.385, C11 1.398, H24 1.083
C11: C10 1.398, S12 1.759, C14 1.391
S12: C11 1.759, C13 1.794
C13: S12 1.794, H25 1.088, H26 1.088, H27 1.088
C14: C7 1.400, C11 1.391, H28 1.080
C15: C6 1.402, C16 1.382, H29 1.081
C16: C3 1.396, C15 1.382, H30 1.081

Aromatic bonds: C3:C4, C3:C16, C4:C5, C5:C6, C6:C15, C7:C8, C7:C14, C8:C9, C9:C10, C10:C11, C11:C14, C15:C16

SMILES: COc1ccc(-c2cccc(SC)c2)cc1

atom  x (Å)   y (Å)   z (Å)
C1    -3.211  1.983   2.150
C2    -2.304  1.056   2.462
O3    -1.325  0.547   1.673
C4    -1.288  1.039   0.331
C5    -0.389  0.160   -0.480
C6    0.367   -0.826  0.012
C7    1.277   -1.664  -0.775
C8    1.302   -1.686  -2.171
C9    2.211   -2.505  -2.822
N10   3.089   -3.300  -2.198
C11   3.058   -3.282  -0.864
C12   2.184   -2.498  -0.121
B13   -0.712  2.527   0.275
O14   -0.962  3.255   -0.843
O15   0.054   3.033   1.271
H16   -3.919  2.275   2.908
H17   -3.281  2.458   1.184
H18   -2.266  0.602   3.443
H19   -2.294  0.998   -0.099
H20   -0.357  0.411   -1.534
H21   0.326   -1.032  1.074
H22   0.618   -1.088  -2.754
H23   2.237   -2.532  -3.904
H24   3.765   -3.929  -0.363
H25   2.212   -2.533  0.960
H26   -0.528  4.111   -0.824
H27   0.133   2.421   2.007

Bonds of each atom but hydrogen, with their lengths:
C1: C2 1.334, H16 1.078, H17 1.079
C2: C1 1.334, O3 1.356, H18 1.082
O3: C2 1.356, C4 1.430
C4: O3 1.430, C5 1.496, B13 1.597, H19 1.095
C5: C4 1.496, C6 1.336, H20 1.084
C6: C5 1.336, C7 1.466, H21 1.083
C7: C6 1.466, C8 1.396, C12 1.395
C8: C7 1.396, C9 1.386, H22 1.080
C9: C8 1.386, N10 1.339, H23 1.083
N10: C9 1.339, C11 1.334
C11: N10 1.334, C12 1.389, H24 1.081
C12: C7 1.395, C11 1.389, H25 1.082
B13: C4 1.597, O14 1.357, O15 1.355
O14: B13 1.357, H26 0.960
O15: B13 1.355, H27 0.960

Double bonds: C1=C2, C5=C6
Aromatic bonds: C7:C8, C7:C12, C8:C9, C9:N10, N10:C11, C11:C12

SMILES: C=CO[C@H](/C=C/c1ccncc1)B(O)O

atom  x (Å)   y (Å)   z (Å)
C1    -0.270  -1.001  2.292
O2    -1.199  -1.233  1.247
C3    -1.410  -0.083  0.456
C4    -0.184  0.316   -0.325
N5    0.386   1.422   -0.082
C6    1.557   1.761   -0.860
O7    2.124   2.949   -0.368
O8    0.329   -0.535  -1.245
C9    -0.445  -1.667  -1.649
H10   -0.601  -0.177  2.929
H11   -0.221  -1.915  2.874
H12   0.723   -0.763  1.902
H13   -1.685  0.777   1.069
H14   -2.236  -0.323  -0.213
H15   2.320   0.987   -0.788
H16   1.276   1.868   -1.912
H17   1.398   3.473   -0.024
H18   -1.323  -1.348  -2.209
H19   -0.742  -2.266  -0.793
H20   0.204   -2.242  -2.301

Bonds of each atom but hydrogen, with their lengths:
C1: O2 1.417, H10 1.093, H11 1.085, H12 1.093
O2: C1 1.417, C3 1.412
C3: O2 1.412, C4 1.507, H13 1.091, H14 1.090
C4: C3 1.507, N5 1.268, O8 1.354
N5: C4 1.268, C6 1.446
C6: N5 1.446, O7 1.405, H15 1.089, H16 1.094
O7: C6 1.405, H17 0.959
O8: C4 1.354, C9 1.430
C9: O8 1.430, H18 1.089, H19 1.086, H20 1.085

Double bond: C4=N5

SMILES: COC/C(=N/CO)OC

atom  x (Å)   y (Å)   z (Å)
N1    -0.409  -2.401  -1.390
C2    -1.204  -1.393  -0.697
C3    -0.356  -0.175  -0.329
C4    -1.268  0.907   0.249
N5    -0.693  2.250   0.074
C6    0.789   -0.575  0.609
B7    1.976   0.432   0.900
O8    3.153   -0.131  1.320
O9    1.919   1.781   0.788
H10   -0.943  -3.248  -1.523
H11   -0.153  -2.070  -2.312
H12   -1.588  -1.845  0.222
H13   -2.072  -1.059  -1.277
H14   0.063   0.217   -1.265
H15   -2.259  0.835   -0.212
H16   -1.397  0.737   1.319
H17   -1.235  2.937   0.581
H18   -0.735  2.513   -0.902
H19   1.232   -1.496  0.228
H20   0.352   -0.855  1.577
H21   3.801   0.552   1.510
H22   1.023   2.090   0.534

Bonds of each atom but hydrogen, with their lengths:
N1: C2 1.459, H10 1.010, H11 1.013
C2: N1 1.459, C3 1.529, H12 1.094, H13 1.096
C3: C2 1.529, C4 1.529, C6 1.533, H14 1.098
C4: C3 1.529, N5 1.471, H15 1.095, H16 1.091
N5: C4 1.471, H17 1.011, H18 1.012
C6: C3 1.533, B7 1.584, H19 1.091, H20 1.098
B7: C6 1.584, O8 1.371, O9 1.355
O8: B7 1.371, H21 0.960
O9: B7 1.355, H22 0.981

SMILES: NCC(CN)CB(O)O

atom  x (Å)   y (Å)   z (Å)
C1    1.109   0.774   0.845
N2    0.945   0.997   2.072
C3    0.420   -0.092  2.879
C4    -1.088  -0.035  2.919
C5    -1.829  1.206   2.715
O6    -1.757  0.209   1.682
O7    0.981   -0.452  0.260
C8    0.696   -0.452  -1.091
C9    -0.341  0.322   -1.594
C10   -0.621  0.267   -2.956
C11   0.119   -0.561  -3.794
C12   1.144   -1.341  -3.268
C13   1.441   -1.288  -1.911
H14   1.421   1.563   0.167
H15   0.723   -1.074  2.511
H16   0.790   0.022   3.897
H17   -1.551  -0.811  3.519
H18   -2.808  1.323   3.161
H19   -1.275  2.110   2.502
H20   -0.934  0.921   -0.918
H21   -1.427  0.863   -3.357
H22   -0.106  -0.602  -4.849
H23   1.719   -1.988  -3.913
H24   2.235   -1.879  -1.480

Bonds of each atom but hydrogen, with their lengths:
C1: N2 1.258, O7 1.364, H14 1.086
N2: C1 1.258, C3 1.454
C3: N2 1.454, C4 1.510, H15 1.092, H16 1.089
C4: C3 1.510, C5 1.460, O6 1.427, H17 1.085
C5: C4 1.460, O6 1.437, H18 1.082, H19 1.081
O6: C4 1.427, C5 1.437
O7: C1 1.364, C8 1.381
C8: O7 1.381, C9 1.388, C13 1.388
C9: C8 1.388, C10 1.392, H20 1.080
C10: C9 1.392, C11 1.391, H21 1.080
C11: C10 1.391, C12 1.391, H22 1.080
C12: C11 1.391, C13 1.390, H23 1.079
C13: C8 1.388, C12 1.390, H24 1.080

Double bond: C1=N2
Aromatic bonds: C8:C9, C8:C13, C9:C10, C10:C11, C11:C12, C12:C13

SMILES: C(=N/C[C@H]1CO1)/Oc1ccccc1

atom  x (Å)   y (Å)   z (Å)
C1    -2.218  -0.088  4.275
O2    -2.297  0.723   3.121
C3    -1.543  0.346   2.054
C4    -1.641  1.156   0.922
C5    -0.912  0.858   -0.214
C6    -0.062  -0.255  -0.261
C7    0.724   -0.600  -1.470
C8    0.141   -0.419  -2.852
C9    1.257   0.469   -2.397
C10   2.623   0.286   -2.983
O11   3.651   0.713   -2.103
C12   0.022   -1.050  0.875
C13   -0.708  -0.765  2.030
H14   -2.562  -1.103  4.070
H15   -2.869  0.373   5.011
H16   -1.199  -0.123  4.665
H17   -2.294  2.016   0.957
H18   -1.009  1.504   -1.078
H19   1.362   -1.468  -1.352
H20   -0.852  0.001   -2.911
H21   0.366   -1.173  -3.592
H22   1.001   1.487   -2.135
H23   2.760   -0.767  -3.258
H24   2.741   0.882   -3.886
H25   3.469   0.332   -1.241
H26   0.666   -1.920  0.867
H27   -0.614  -1.414  2.887

Bonds of each atom but hydrogen, with their lengths:
C1: O2 1.413, H14 1.091, H15 1.085, H16 1.092
O2: C1 1.413, C3 1.360
C3: O2 1.360, C4 1.395, C13 1.390
C4: C3 1.395, C5 1.382, H17 1.080
C5: C4 1.382, C6 1.401, H18 1.083
C6: C5 1.401, C7 1.483, C12 1.389
C7: C6 1.483, C8 1.511, C9 1.512, H19 1.084
C8: C7 1.511, C9 1.497, H20 1.080, H21 1.080
C9: C7 1.512, C8 1.497, C10 1.498, H22 1.082
C10: C9 1.498, O11 1.419, H23 1.097, H24 1.088
O11: C10 1.419, H25 0.960
C12: C6 1.389, C13 1.396, H26 1.082
C13: C3 1.390, C12 1.396, H27 1.079

Aromatic bonds: C3:C4, C3:C13, C4:C5, C5:C6, C6:C12, C12:C13

SMILES: COc1ccc([C@H]2C[C@@H]2CO)cc1